**Bond lengths and angles, calculated (gas phase, atoms numbered as in the SMILES, hydrogens last)**

CSCCC(C)C

bond	length (Å)
C1-S2	1.800
S2-C3	1.808
C3-C4	1.524
C4-C5	1.526
C5-C6	1.523
C5-C7	1.524
C1-H8	1.089
C1-H9	1.088
C1-H10	1.087
C3-H11	1.090
C3-H12	1.091
C4-H13	1.096
C4-H14	1.093
C5-H15	1.093
C6-H16	1.092
C6-H17	1.090
C6-H18	1.090
C7-H19	1.093
C7-H20	1.089
C7-H21	1.090

angle	value (degrees)
C1-S2-C3	99.7
S2-C3-C4	115.4
C3-C4-C5	115.6
C4-C5-C6	109.7
C4-C5-C7	111.7
C6-C5-C7	110.6

O=S(=O)(C#COB(O)c1ccsn1)N[C@@H]1CC[C@@H]2C[C@@H]21

bond	length (Å)
O1=S2	1.421
S2=O3	1.421
S2-C4	1.709
C4#C5	1.204
C5-O6	1.299
O6-B7	1.389
B7-O8	1.342
B7-C9	1.555
C9:C10	1.418
C10:C11	1.370
C11:S12	1.696
S12:N13	1.636
S2-N14	1.618
N14-C15	1.464
C15-C16	1.536
C16-C17	1.532
C17-C18	1.516
C18-C19	1.502
C19-C20	1.506
N13:C9	1.334
C20-C15	1.515
C20-C18	1.505
O8-H21	0.964
C10-H22	1.078
C11-H23	1.077
N14-H24	1.012
C15-H25	1.089
C16-H26	1.087
C16-H27	1.091
C17-H28	1.091
C17-H29	1.090
C18-H30	1.080
C19-H31	1.079
C19-H32	1.082
C20-H33	1.079

angle	value (degrees)
O1-S2-O3	122.2
O1-S2-C4	106.6
O1-S2-N14	106.7
O3-S2-C4	107.0
O3-S2-N14	107.4
C4-S2-N14	105.9
S2-C4-C5	177.9
C4-C5-O6	176.6
C5-O6-B7	121.5
O6-B7-O8	120.0
O6-B7-C9	117.5
O8-B7-C9	122.6
B7-C9-C10	129.0
B7-C9-N13	115.8

NCCC(=O)Nc1cccc(N)c1

bond	length (Å)
N1-C2	1.468
C2-C3	1.524
C3-C4	1.523
C4=O5	1.219
C4-N6	1.361
N6-C7	1.403
C7:C8	1.399
C8:C9	1.386
C9:C10	1.389
C10:C11	1.394
C11-N12	1.397
C11:C13	1.397
C13:C7	1.392
N1-H14	1.011
N1-H15	1.012
C2-H16	1.090
C2-H17	1.093
C3-H18	1.088
C3-H19	1.094
N6-H20	1.016
C8-H21	1.082
C9-H22	1.081
C10-H23	1.082
N12-H24	1.006
N12-H25	1.006
C13-H26	1.078

angle	value (degrees)
N1-C2-C3	111.1
C2-C3-C4	116.5
C3-C4-O5	120.7
C3-C4-N6	114.2
O5-C4-N6	125.1
C4-N6-C7	128.6
N6-C7-C8	116.6
N6-C7-C13	123.1
C8-C7-C13	120.2
C7-C8-C9	119.4
C8-C9-C10	120.9
C9-C10-C11	119.5
C10-C11-N12	120.4
C10-C11-C13	120.2

COC(=O)[C@@H](O)[C@@H](O)CC1CCC1

bond	length (Å)
C1-O2	1.436
O2-C3	1.330
C3=O4	1.207
C3-C5	1.509
C5-O6	1.408
C5-C7	1.534
C7-O8	1.415
C7-C9	1.522
C9-C10	1.512
C10-C11	1.545
C11-C12	1.544
C12-C13	1.545
C13-C10	1.547
C1-H14	1.086
C1-H15	1.087
C1-H16	1.083
C5-H17	1.092
O6-H18	0.965
C7-H19	1.091
O8-H20	0.963
C9-H21	1.094
C9-H22	1.096
C10-H23	1.090
C11-H24	1.088
C11-H25	1.091
C12-H26	1.089
C12-H27	1.087
C13-H28	1.088
C13-H29	1.092

angle	value (degrees)
C1-O2-C3	114.7
O2-C3-O4	124.7
O2-C3-C5	112.2
O4-C3-C5	123.1
C3-C5-O6	109.5
C3-C5-C7	111.6
O6-C5-C7	109.7
C5-C7-O8	108.0
C5-C7-C9	112.8
O8-C7-C9	111.6
C7-C9-C10	112.0
C9-C10-C11	118.7
C9-C10-C13	118.4
C11-C10-C13	88.1

C[C@@H]1Cc2c(cnnc2C#N)[C@@](F)(C(F)F)[C@@H]1NO

bond	length (Å)
C1-C2	1.526
C2-C3	1.528
C3-C4	1.497
C4:C5	1.381
C5:C6	1.399
C6:N7	1.331
N7:N8	1.327
N8:C9	1.333
C9-C10	1.441
C10#N11	1.157
C5-C12	1.511
C12-F13	1.392
C12-C14	1.533
C14-F15	1.358
C14-F16	1.351
C12-C17	1.556
C17-N18	1.454
N18-O19	1.440
C17-C2	1.529
C9:C4	1.403
C1-H20	1.089
C1-H21	1.090
C1-H22	1.089
C2-H23	1.090
C3-H24	1.093
C3-H25	1.090
C6-H26	1.079
C14-H27	1.085
C17-H28	1.090
N18-H29	1.015
O19-H30	0.960

angle	value (degrees)
C1-C2-C3	112.2
C1-C2-C17	113.6
C3-C2-C17	108.3
C2-C3-C4	110.1
C3-C4-C5	121.5
C3-C4-C9	123.1
C5-C4-C9	115.3
C4-C5-C6	117.3
C4-C5-C12	121.9
C6-C5-C12	120.8
C5-C6-N7	124.0
C6-N7-N8	119.3
N7-N8-C9	118.9
N8-C9-C10	115.5

C[C@@H]1Cc2c(cnnc2C#N)[C@@](F)(C(F)F)[C@H]1NO

bond	length (Å)
C1-C2	1.522
C2-C3	1.530
C3-C4	1.500
C4:C5	1.380
C5:C6	1.398
C6:N7	1.329
N7:N8	1.329
N8:C9	1.331
C9-C10	1.441
C10#N11	1.157
C5-C12	1.504
C12-F13	1.395
C12-C14	1.535
C14-F15	1.355
C14-F16	1.353
C12-C17	1.537
C17-N18	1.454
N18-O19	1.438
C17-C2	1.527
C9:C4	1.406
C1-H20	1.090
C1-H21	1.091
C1-H22	1.087
C2-H23	1.088
C3-H24	1.091
C3-H25	1.096
C6-H26	1.080
C14-H27	1.084
C17-H28	1.097
N18-H29	1.015
O19-H30	0.960

angle	value (degrees)
C1-C2-C3	109.4
C1-C2-C17	111.6
C3-C2-C17	109.6
C2-C3-C4	114.9
C3-C4-C5	123.7
C3-C4-C9	121.4
C5-C4-C9	114.8
C4-C5-C6	117.8
C4-C5-C12	120.9
C6-C5-C12	121.3
C5-C6-N7	124.0
C6-N7-N8	119.1
N7-N8-C9	119.0
N8-C9-C10	115.7